**Computed effects of one substituent (isolated molecules)**

**Length of the C-C bond**

substituent	molecule	length of the C-C bond (Å)
methylsulfonyl	CS(=O)(=O)CNC(=O)CC=[N+]=[N-]	1.517
fluoro	[N-]=[N+]=CCC(=O)NCF	1.525
acetoxy	CC(=O)OCNC(=O)CC=[N+]=[N-]	1.519
isopropyl	CC(C)CNC(=O)CC=[N+]=[N-]	1.522
dimethylamino	CN(C)CNC(=O)CC=[N+]=[N-]	1.528
H	CNC(=O)CC=[N+]=[N-]	1.520
cyclopropyl	[N-]=[N+]=CCC(=O)NCC1CC1	1.520
benzyl	[N-]=[N+]=CCC(=O)NCCc1ccccc1	1.526

**Length of the C:N bond**

substituent	molecule	length of the C:N bond (Å)
methoxy	COc1cc(C(N)=O)no1	1.310
hydroxy	NC(=O)c1cc(O)on1	1.311
bromo	NC(=O)c1cc(Br)on1	1.310
fluoro	NC(=O)c1cc(F)on1	1.311
hydroxymethyl	NC(=O)c1cc(CO)on1	1.309
nitro	NC(=O)c1cc([N+](=O)[O-])on1	1.312
vinyl	C=Cc1cc(C(N)=O)no1	1.310
isopropyl	CC(C)c1cc(C(N)=O)no1	1.310
phenyl	NC(=O)c1cc(-c2ccccc2)on1	1.311
amino	NC(=O)c1cc(N)on1	1.310
methylthio	CSc1cc(C(N)=O)no1	1.309
trifluoromethyl	NC(=O)c1cc(C(F)(F)F)on1	1.309

**Length of the C=O bond**

substituent	molecule	length of the C=O bond (Å)
dimethylamino	CN(C)CC(=O)NCC1CC1	1.221
cyclopropyl	O=C(CC1CC1)NCC1CC1	1.221
methoxycarbonyl	COC(=O)CC(=O)NCC1CC1	1.221
isopropyl	CC(C)CC(=O)NCC1CC1	1.221
aminomethyl	NCCC(=O)NCC1CC1	1.223
cyano	N#CCC(=O)NCC1CC1	1.217
acetoxy	CC(=O)OCC(=O)NCC1CC1	1.220
acetyl	CC(=O)CC(=O)NCC1CC1	1.222
bromo	O=C(CBr)NCC1CC1	1.221
formyl	O=CCC(=O)NCC1CC1	1.221
ethynyl	C#CCC(=O)NCC1CC1	1.219
tert-butyl	CC(C)(C)CC(=O)NCC1CC1	1.222